Calculated effects of one substituent (gas phase, 298.15 K, ±2 kJ/mol)

Addition of hydrogen cyanide to the carbonyl group with C#N:

| substituent | molecule | product | reaction enthalpy (kJ/mol) |
| --- | --- | --- | --- |
| dimethylamino | CN(C)CC(=O)c1cccc(N(C)C)c1 | CN(C)CC(O)(C#N)c1cccc(N(C)C)c1 | -49.4 |
| nitro | CN(C)c1cccc(C(=O)C[N+](=O)[O-])c1 | CN(C)c1cccc(C(O)(C#N)C[N+](=O)[O-])c1 | -41.2 |
| hydroxy | CN(C)c1cccc(C(=O)CO)c1 | CN(C)c1cccc(C(O)(C#N)CO)c1 | -34.4 |
| hydroxymethyl | CN(C)c1cccc(C(=O)CCO)c1 | CN(C)c1cccc(C(O)(C#N)CCO)c1 | -34.2 |
| isopropyl | CC(C)CC(=O)c1cccc(N(C)C)c1 | CC(C)CC(O)(C#N)c1cccc(N(C)C)c1 | -32.2 |

Bond dissociation enthalpy:

| substituent | molecule | product | bond dissociation enthalpy (kJ/mol) |
| --- | --- | --- | --- |
| methoxycarbonyl | COC(=O)c1cccc(F)c1 | COC(=O)c1cc[c]c(F)c1 + [H] | 482.5 |
| acetyl | CC(=O)c1cccc(F)c1 | CC(=O)c1cc[c]c(F)c1 + [H] | 482.8 |
| ethyl | CCc1cccc(F)c1 | CCc1cc[c]c(F)c1 + [H] | 482.9 |
| benzyl | Fc1cccc(Cc2ccccc2)c1 | Fc1[c]ccc(Cc2ccccc2)c1 + [H] | 483.0 |
| 2-furyl | Fc1cccc(-c2ccco2)c1 | Fc1[c]ccc(-c2ccco2)c1 + [H] | 483.9 |

Proton affinity:

| substituent | molecule | product | proton affinity (kJ/mol) |
| --- | --- | --- | --- |
| mercapto | 3-mercaptopyridine, Sc1cccnc1 | Sc1ccc[nH+]c1 | 924.9 |
| methyl | 3-methylpyridine, Cc1cccnc1 | Cc1ccc[nH+]c1 | 943.4 |
| phenyl | 3-phenylpyridine, c1ccc(-c2cccnc2)cc1 | c1ccc(-c2ccc[nH+]c2)cc1 | 947.5 |
| cyclopropyl | 3-cyclopropylpyridine, c1cncc(C2CC2)c1 | c1c[nH+]cc(C2CC2)c1 | 951.5 |
| dimethylamino | 3-dimethylaminopyridine, CN(C)c1cccnc1 | CN(C)c1ccc[nH+]c1 | 975.6 |